**Reaction energies (computed, gas phase, 298.15 K, ±0.03 eV)**

| reaction | reaction enthalpy (eV) |
| --- | --- |
| N#CCNC(=O)COO + ClCl -> N#CCNC(=O)C(Cl)OO + Cl | -1.201 |
| N#CCNC(=O)COO + [H][H] -> N#CCNC(=O)CO + O | -3.300 |
| N#CCNC(=O)COO + CSC -> N#CCNC(=O)CO + CS(C)=O | -1.977 |
| N#CCNC(=O)COO + C -> CC#N + CNC(=O)COO | -0.057 |
| N#CCNC(=O)COO + C -> CC(=O)NCC#N + COO | 0.211 |
| N#CCNC(=O)COO + O -> N#CCN + O=C(O)COO | 0.184 |
| N#CCNC(=O)COO + O -> NC(=O)CNC(=O)COO | -1.057 |
| N#CCNC(=O)COO + ClCl -> N#CC(Cl)NC(=O)COO + Cl | -1.079 |